**Weakest bonds (calculated, isolated molecules, 298.15 K, machine-learned potential, ±0.02 eV)**

molecule: weakest bond, bond dissociation enthalpy (eV)
O=[N+]([O-])Oc1ccc(S)cc1: N-O, 0.626
NCc1cccnc1N[N+](=O)[O-]: N-N, 1.559
C#CC1COC(OO)C1: O-O, 1.967
COOCO: O-O, 1.626
CCCCN[N+](=O)[O-]: N-N, 2.205
CSC1CCN([N+](=O)[O-])CC1: N-N, 2.103
OOCCc1ccccc1: O-O, 1.911